Conformers of CC[C@H]1NCC[C@]2(NC(=O)c3cnc[nH]3)SCCC[C@H]12 (calculated, isolated molecules, atoms numbered as in the SMILES, hydrogens last, ±0.1 kcal/mol)

conformer	shape	relative energy (kcal/mol)
1	C1-C2-C3-N4 67°; C6-C7-N8-C9 -45°; C7-N8-C9-O10 5°; N8-C9-C11-C12 -4°; C2 on C3 axial; N8 on C7 axial; S16 on C7 equatorial; C19 on C20 axial; C6 on C7 axial; N8 on C7 equatorial; C3 on C20 equatorial	0.00
2	C1-C2-C3-N4 168°; C6-C7-N8-C9 177°; C7-N8-C9-O10 -10°; N8-C9-C11-C12 3°; C2 on C3 axial; N8 on C7 axial; S16 on C7 equatorial; C19 on C20 axial; C6 on C7 axial; N8 on C7 equatorial; C3 on C20 equatorial	0.23
3	C1-C2-C3-N4 -65°; C6-C7-N8-C9 65°; C7-N8-C9-O10 5°; N8-C9-C11-C12 -3°	1.67
4	C1-C2-C3-N4 67°; C6-C7-N8-C9 -55°; C7-N8-C9-O10 14°; N8-C9-C11-C12 2°	2.93
5	C1-C2-C3-N4 64°; C6-C7-N8-C9 -45°; C7-N8-C9-O10 14°; N8-C9-C11-C12 0°	3.16